Calculated reaction enthalpies from bond strengths (gas phase, 298.15 K, bond dissociation enthalpies in kJ/mol, machine-learned potential, ±1.9 kJ/mol)

CC(C)C=CCS + F → CC(C)C=CCF + S
Broken: C-S in CC(C)C=CCS 254.4, F-H in F 570.3
Formed: C-F in CC(C)C=CCF 408.9, S-H in S 380.5
ΔH = 824.7 - 789.4 = 35.3 kJ/mol